Distorted molecules, calculated positions (Å) and forces (eV/Å, ±0.009). Atoms in the order of the SMILES, hydrogens last

**COC[C@@H]1N[C@H]1SC**

Energy above the relaxed shape: 4.700 eV

C1: at (-2.855, 1.551, -1.526); force (6.098, -4.835, -2.490)
O2: at (-1.493, 1.304, -0.787); force (-9.726, 8.526, 4.294)
C3: at (-0.751, 0.457, -1.216); force (2.477, -5.473, -9.351)
C4: at (0.418, 0.408, -0.554); force (9.148, -0.270, 5.994)
N5: at (1.232, -0.874, -0.657); force (2.171, 2.191, 1.748)
C6: at (0.671, -0.475, 0.760); force (-7.326, -4.055, -9.825)
S7: at (1.466, 0.057, 1.927); force (6.012, 2.434, 8.338)
C8: at (2.230, -1.638, 2.655); force (-3.266, 1.112, -6.048)
H9: at (-2.430, 1.856, -2.534); force (-1.135, -0.234, 0.912)
H10: at (-3.334, 2.287, -1.051); force (-1.903, 2.294, 1.939)
H11: at (-3.234, 0.487, -1.579); force (-0.417, 1.627, 0.061)
H12: at (-1.068, -0.547, -1.408); force (-1.073, -1.223, 0.363)
H13: at (-0.409, 0.709, -2.326); force (-0.247, -0.263, 0.837)
H14: at (1.044, 1.396, -0.356); force (-1.411, -1.932, -0.994)
H15: at (2.294, -0.605, -0.471); force (-2.583, -0.455, -1.062)
H16: at (-0.207, -1.148, 0.892); force (0.582, 0.486, 0.181)
H17: at (2.708, -1.972, 1.701); force (-0.145, -0.296, 1.406)
H18: at (1.344, -2.156, 2.932); force (-0.440, -0.760, 0.030)
H19: at (2.782, -1.416, 3.430); force (3.185, 1.127, 3.665)

**N#CC/C=C/C=C\N**

Energy above the relaxed shape: 2.812 eV

N1: at (3.010, -0.819, -1.470); force (-1.133, -0.277, -0.249)
C2: at (1.980, -1.363, -1.383); force (-0.267, -1.609, 1.402)
C3: at (0.738, -2.223, -0.944); force (1.563, 1.603, -3.193)
C4: at (-0.263, -1.377, -0.237); force (-2.190, -12.583, -3.623)
C5: at (-0.239, -0.198, -0.005); force (2.559, 12.210, 3.062)
C6: at (-1.303, 0.571, 0.648); force (0.339, 2.561, 1.368)
C7: at (-1.128, 1.892, 1.148); force (-4.893, -5.779, -1.141)
N8: at (-0.079, 2.595, 0.978); force (-0.297, 7.417, 3.415)
H9: at (0.988, -3.164, -0.523); force (0.929, -0.364, 1.348)
H10: at (0.341, -2.667, -1.906); force (-0.097, 1.104, 0.599)
H11: at (-1.209, -2.043, -0.277); force (1.032, 1.541, 0.904)
H12: at (0.840, 0.393, -0.128); force (-2.821, -1.491, 0.157)
H13: at (-2.208, 0.078, 0.982); force (0.099, -0.132, -0.258)
H14: at (-1.979, 2.372, 1.669); force (0.741, -0.441, -0.298)
H15: at (0.590, 2.537, 0.382); force (5.162, -2.705, -4.721)
H16: at (-0.191, 3.628, 0.854); force (-0.726, -1.058, 1.231)

**C=C[C@@H](S/C=C/c1ccncc1)N(C)C**

Energy above the relaxed shape: 1.034 eV

C1: at (-1.672, 2.938, -0.601); force (0.012, -0.002, -0.017)
C2: at (-0.676, 2.741, 0.260); force (0.003, -0.006, -0.044)
C3: at (0.760, 2.527, -0.127); force (-0.117, -0.326, 0.102)
S4: at (1.546, 1.271, 1.009); force (-0.008, 0.042, -0.058)
C5: at (0.382, -0.026, 0.976); force (-0.022, 0.001, -0.015)
C6: at (0.698, -1.293, 1.282); force (0.022, 0.001, -0.010)
C7: at (-0.261, -2.396, 1.328); force (-0.033, -0.023, 0.011)
C8: at (0.197, -3.714, 1.311); force (0.060, 0.023, -0.004)
C9: at (-0.717, -4.760, 1.326); force (-0.014, -0.025, -0.003)
N10: at (-2.040, -4.592, 1.364); force (-0.010, 0.011, 0.007)
C11: at (-2.476, -3.327, 1.394); force (0.008, -0.042, -0.008)
C12: at (-1.647, -2.217, 1.383); force (0.014, 0.057, 0.002)
N13: at (0.970, 2.324, -1.532); force (1.765, 1.231, -0.362)
C14: at (2.340, 2.597, -1.928); force (0.591, 1.023, 0.243)
C15: at (0.755, 1.067, -2.095); force (-7.414, -1.642, 2.677)
H16: at (-2.675, 3.126, -0.246); force (0.011, -0.001, -0.001)
H17: at (-1.498, 2.933, -1.668); force (0.000, -0.013, 0.010)
H18: at (-0.861, 2.769, 1.326); force (0.001, -0.008, 0.012)
H19: at (1.320, 3.420, 0.161); force (0.003, -0.013, -0.075)
H20: at (-0.634, 0.254, 0.723); force (-0.004, 0.015, -0.005)
H21: at (1.733, -1.548, 1.481); force (0.008, -0.003, -0.005)
H22: at (1.258, -3.924, 1.275); force (-0.030, 0.002, 0.006)
H23: at (-0.368, -5.785, 1.306); force (-0.005, 0.017, 0.004)
H24: at (-3.550, -3.199, 1.437); force (-0.010, 0.005, 0.000)
H25: at (-2.081, -1.228, 1.436); force (0.009, -0.024, -0.008)
H26: at (2.620, 3.604, -1.623); force (0.134, 0.046, -0.028)
H27: at (3.051, 1.883, -1.490); force (-0.042, 0.019, 0.011)
H28: at (2.413, 2.534, -3.013); force (-0.002, 0.029, 0.032)
H29: at (1.207, 0.217, -1.682); force (1.565, -0.993, 0.393)
H30: at (0.576, 1.045, -3.120); force (0.549, 0.239, -1.809)
H31: at (-0.466, 0.804, -1.715); force (2.955, 0.361, -1.058)